**Tautomers, computed (gas phase, 298.15 K, ±0.5 kcal/mol)**

tautomer A: tautomer B | ΔH (A to B) (kcal/mol) | ΔG (A to B) (kcal/mol) | B at equilibrium (%)
Cc1cc(C2CC2)[nH]n1: Cc1cc(C2CC2)n[nH]1 | -0.4 | -0.5 | 71
CC(C)(C)CNC(O)=C(N)CF: CC(C)(C)CNC(=O)C(N)CF | -24.0 | -24.1 | >99
CC(C)(C)CNC(O)C(N)=CF: CC(C)(C)CNC(=O)C(N)CF | -28.4 | -28.5 | >99
CC(C)(C)CN=C(O)C(N)CF: CC(C)(C)CNC(=O)C(N)CF | -13.3 | -13.2 | >99
CC(C)(C)CNC(O)C(=N)CF: CC(C)(C)CNC(=O)C(N)CF | -23.1 | -23.0 | >99
O=C(N=c1cnc2c([nH]1)CC2)Nc1cncnc1: O=C(Nc1cncnc1)Nc1cnc2c(n1)CC2 | -8.1 | -8.4 | >99
OC(=Nc1cncnc1)N=c1cnc2c([nH]1)CC2: O=C(Nc1cncnc1)Nc1cnc2c(n1)CC2 | -20.6 | -21.0 | >99
OC(=Nc1cnc2c(n1)CC2)Nc1cncnc1: O=C(Nc1cncnc1)Nc1cnc2c(n1)CC2 | -8.9 | -9.3 | >99
OC(=Nc1cncnc1)NC1=CN=C2CC=C2N1: O=C(Nc1cncnc1)Nc1cnc2c(n1)CC2 | -41.4 | -40.8 | >99